Computed conformers (gas phase, atoms numbered as in the SMILES, hydrogens last, ±0.1 kcal/mol)

COc1cccc(CCNC(C)=O)c1:

| conformer | shape | energy above the lowest (kcal/mol) |
| --- | --- | --- |
| 1 | C1-O2-C3-C4 -180°; C6-C7-C8-C9 -80°; C7-C8-C9-N10 -56°; C8-C9-N10-C11 -73°; C9-N10-C11-C12 172° | 0.00 |
| 2 | C1-O2-C3-C4 -1°; C6-C7-C8-C9 -82°; C7-C8-C9-N10 -60°; C8-C9-N10-C11 -77°; C9-N10-C11-C12 171° | 0.15 |
| 3 | C1-O2-C3-C4 -1°; C6-C7-C8-C9 -99°; C7-C8-C9-N10 57°; C8-C9-N10-C11 76°; C9-N10-C11-C12 -172° | 0.25 |
| 4 | C1-O2-C3-C4 180°; C6-C7-C8-C9 -100°; C7-C8-C9-N10 59°; C8-C9-N10-C11 76°; C9-N10-C11-C12 -171° | 0.30 |
| 5 | C1-O2-C3-C4 1°; C6-C7-C8-C9 -100°; C7-C8-C9-N10 55°; C8-C9-N10-C11 73°; C9-N10-C11-C12 -170° | 0.30 |

COc1cccc(CC[N+](=O)[O-])c1:

| conformer | shape | energy above the lowest (kcal/mol) |
| --- | --- | --- |
| 1 | C1-O2-C3-C4 177°; C6-C7-C8-C9 -91°; C7-C8-C9-N10 -63°; C8-C9-N10-O11 126° | 0.00 |
| 2 | C1-O2-C3-C4 -1°; C6-C7-C8-C9 92°; C7-C8-C9-N10 -63°; C8-C9-N10-O11 123° | 0.53 |
| 3 | C1-O2-C3-C4 2°; C6-C7-C8-C9 -82°; C7-C8-C9-N10 -63°; C8-C9-N10-O11 -54° | 0.63 |
| 4 | C1-O2-C3-C4 -1°; C6-C7-C8-C9 -91°; C7-C8-C9-N10 180°; C8-C9-N10-O11 -89° | 0.77 |
| 5 | C1-O2-C3-C4 180°; C6-C7-C8-C9 88°; C7-C8-C9-N10 179°; C8-C9-N10-O11 89° | 0.81 |

COc1cccc(CCc2ccccc2)c1:

| conformer | shape | energy above the lowest (kcal/mol) |
| --- | --- | --- |
| 1 | C1-O2-C3-C4 177°; C6-C7-C8-C9 -91°; C7-C8-C9-C10 -63°; C8-C9-C10-C11 -80° | 0.00 |
| 2 | C1-O2-C3-C4 175°; C6-C7-C8-C9 -86°; C7-C8-C9-C10 -60°; C8-C9-C10-C11 95° | 0.02 |
| 3 | C1-O2-C3-C4 -1°; C6-C7-C8-C9 -83°; C7-C8-C9-C10 -64°; C8-C9-C10-C11 -86° | 0.91 |
| 4 | C1-O2-C3-C4 -1°; C6-C7-C8-C9 -93°; C7-C8-C9-C10 64°; C8-C9-C10-C11 -93° | 0.92 |
| 5 | C1-O2-C3-C4 -179°; C6-C7-C8-C9 -99°; C7-C8-C9-C10 63°; C8-C9-C10-C11 84° | 0.95 |

CS(=O)(=O)CCc1cccc(C(=O)O)c1:

| conformer | shape | energy above the lowest (kcal/mol) |
| --- | --- | --- |
| 1 | C1-S2-C5-C6 85°; S2-C5-C6-C7 -67°; C5-C6-C7-C8 109°; C10-C11-C12-O13 -178°; C11-C12-O14-H26 -180° | 0.00 |
| 2 | C1-S2-C5-C6 -84°; S2-C5-C6-C7 67°; C5-C6-C7-C8 -109°; C10-C11-C12-O13 -1°; C11-C12-O14-H26 180° | 0.20 |
| 3 | C1-S2-C5-C6 84°; S2-C5-C6-C7 -67°; C5-C6-C7-C8 -71°; C10-C11-C12-O13 1°; C11-C12-O14-H26 -180° | 0.59 |
| 4 | C1-S2-C5-C6 179°; S2-C5-C6-C7 178°; C5-C6-C7-C8 -94°; C10-C11-C12-O13 178°; C11-C12-O14-H26 180° | 0.96 |
| 5 | C1-S2-C5-C6 -179°; S2-C5-C6-C7 -179°; C5-C6-C7-C8 91°; C10-C11-C12-O13 1°; C11-C12-O14-H26 -179° | 0.99 |